Calculated conformers of NCc1cc(Nc2c[nH]cn2)nnc1CC(N)=O (gas phase, atoms numbered as in the SMILES, hydrogens last, ±0.1 kcal/mol):

conformer: shape, relative energy (kcal/mol)
1: H19-N1-C2-C3 65°; N1-C2-C3-C4 108°; C4-C5-N6-C7 179°; C5-N6-C7-C8 1°; N13-C14-C15-C16 -79°; hydrogen bond N1-H···O18 2.20 Å, 0.00
2: H19-N1-C2-C3 173°; N1-C2-C3-C4 -102°; C4-C5-N6-C7 179°; C5-N6-C7-C8 1°; N13-C14-C15-C16 80°; hydrogen bond N1-H···O18 2.19 Å, 0.80
3: H19-N1-C2-C3 174°; N1-C2-C3-C4 109°; C4-C5-N6-C7 -179°; C5-N6-C7-C8 -1°; N13-C14-C15-C16 89°, 1.44
4: H19-N1-C2-C3 -55°; N1-C2-C3-C4 107°; C4-C5-N6-C7 -3°; C5-N6-C7-C8 -176°; N13-C14-C15-C16 -78°; hydrogen bond N1-H···O18 2.22 Å, 2.10
5: H19-N1-C2-C3 -172°; N1-C2-C3-C4 103°; C4-C5-N6-C7 -3°; C5-N6-C7-C8 -174°; N13-C14-C15-C16 -80°; hydrogen bond N1-H···O18 2.20 Å, 3.12